## Computed reaction energies (isolated molecules, 298.15 K, ±2 to 5 kJ/mol)

| reaction | type | reaction enthalpy (kJ/mol) | ΔG (kJ/mol) |
| --- | --- | --- | --- |
| CN=C(C)c1ccc(N)cc1 + ClCl (chlorine) ⇌ CN=C(C)c1ccc(N)c(Cl)c1 + Cl (hydrogen chloride) | chlorination of the aromatic ring | -129 | -126 |
| CN=C(C)c1ccc(N)cc1 + O[N+](=O)[O-] (nitric acid) ⇌ CN=C(C)c1ccc(N)c([N+](=O)[O-])c1 + O (water) | nitration of the aromatic ring with nitric acid | -140 | -136 |
| C#CCCC(CC(C)C)SC + [H][H] (hydrogen) ⇌ C=CCCC(CC(C)C)SC | hydrogenation of the C#C bond to C=C | -166 | -130 |
| C#CCCC(CC(C)C)SC + C (methane) ⇌ C#CCCC(C)SC + CC(C)C (isobutane) | exchange of groups with methane | 8 | -1 |
| N#CCC(=O)CC(=O)[SiH3] + O (water) ⇌ NC(=O)CC(=O)CC(=O)[SiH3] | addition of water to the C≡N bond | -83 | -32 |
| N#CCC(=O)CC(=O)[SiH3] + O (water) ⇌ N#CCC(O)(O)CC(=O)[SiH3] | hydration of the carbonyl group | -37 | 14 |
| C=C(COC=CC1CC1)OC + C=CC=C (1,3-butadiene) ⇌ COC1(COC=CC2CC2)CC=CCC1 | Diels-Alder reaction with 1,3-butadiene | -148 | -84 |
| C=C(COC=CC1CC1)OC + BrBr (bromine) ⇌ COC(Br)(CBr)COC=CC1CC1 | addition of bromine to the C=C bond | -113 | -62 |
| CSCC(=O)Nc1cccc(C)c1 + O (water) ⇌ CSCC(=O)O + Cc1cccc(N)c1 | hydrolysis of the C(=O)-N bond | 22 | 13 |
| CSCC(=O)Nc1cccc(C)c1 + O[N+](=O)[O-] (nitric acid) ⇌ CSCC(=O)Nc1cc(C)ccc1[N+](=O)[O-] + O (water) | nitration of the aromatic ring with nitric acid | -125 | -117 |
| Cc1cccc2ccc(Cc3ccccc3)cc12 + ClCl (chlorine) ⇌ Cc1cccc2ccc(Cc3ccccc3)c(Cl)c12 + Cl (hydrogen chloride) | chlorination of the aromatic ring | -95 | -90 |
| Cc1cccc2ccc(Cc3ccccc3)cc12 + O[N+](=O)[O-] (nitric acid) ⇌ Cc1ccc([N+](=O)[O-])c2ccc(Cc3ccccc3)cc12 + O (water) | nitration of the aromatic ring with nitric acid | -116 | -109 |
| CC(C)C1=NNCC1 + [H][H] (hydrogen) ⇌ CC(C)C1CCNN1 | hydrogenation of the C=N bond | -47 | -11 |
| CC(C)C1=NNCC1 + C (methane) ⇌ CC1=NNCC1 + CCC (propane) | exchange of groups with methane | 15 | 8 |